Electron affinities of radicals (calculated, gas phase, 298.15 K, ±2 kJ/mol)

radical: anion; electron affinity (kJ/mol)
[CH2]C(=O)Nc1ccc(C(F)(F)F)cc1CC: [CH2-]C(=O)Nc1ccc(C(F)(F)F)cc1CC; 218
[CH2]S(=O)(=O)c1ccc(O)c(CC)c1: [CH2-]S(=O)(=O)c1ccc(O)c(CC)c1; 220
CCc1cc(C(F)(F)F)ccc1[N]C(C)=O: CCc1cc(C(F)(F)F)ccc1[N-]C(C)=O; 298
CCc1cc(S(C)(=O)=O)ccc1[O]: CCc1cc(S(C)(=O)=O)ccc1[O-]; 303
CCc1cc(F)ccc1C([NH])=O: CCc1cc(F)ccc1C([NH-])=O; 304
CCc1cc(C([NH])=O)ccc1C(F)(F)F: CCc1cc(C([NH-])=O)ccc1C(F)(F)F; 323